Calculated conformers of CC(C)c1ccc2nc(-c3ccccc3)[nH]c2c1 (gas phase, atoms numbered as in the SMILES, hydrogens last, machine-learned potential, ±0.4 kJ/mol)

| conformer | shape | ΔE (kJ/mol) |
| --- | --- | --- |
| 1 | C1-C2-C4-C5 62°; N8-C9-C10-C11 180° | 0.00 |
| 2 | C1-C2-C4-C5 -118°; N8-C9-C10-C11 -178° | 0.78 |
| 3 | C1-C2-C4-C5 -87°; N8-C9-C10-C11 -171° | 1.33 |